Calculated conformers (gas phase, atoms numbered as in the SMILES, hydrogens last, ±0.4 kJ/mol):

**CC(=O)c1nnn(Cc2ccccc2)n1**

conformer	shape	ΔE (kJ/mol)
1	C1-C2-C4-N5 -2°; N6-N7-C8-C9 93°; N7-C8-C9-C10 -102°	0.0
2	C1-C2-C4-N5 1°; N6-N7-C8-C9 93°; N7-C8-C9-C10 -87°	0.1
3	C1-C2-C4-N5 180°; N6-N7-C8-C9 96°; N7-C8-C9-C10 -74°	3.9
4	C1-C2-C4-N5 177°; N6-N7-C8-C9 -99°; N7-C8-C9-C10 67°	4.0
5	C1-C2-C4-N5 179°; N6-N7-C8-C9 99°; N7-C8-C9-C10 -88°	4.2

**CC(=O)c1nnn[nH]1**

conformer	shape	ΔE (kJ/mol)
1	C1-C2-C4-N5 0°	0.0
2	C1-C2-C4-N5 -180°	30.8

**CC(=O)c1nnnc(C(N)=O)c1F**

conformer	shape	ΔE (kJ/mol)
1	C1-C2-C4-N5 0°; N7-C8-C9-N10 -1°; C8-C9-N10-H17 179°	0.0
2	C1-C2-C4-N5 -110°; N7-C8-C9-N10 -2°; C8-C9-N10-H17 1°	9.2
3	C1-C2-C4-N5 0°; N7-C8-C9-N10 179°; C8-C9-N10-H17 179°	20.9